Conformers (calculated, gas phase, atoms numbered as in the SMILES, hydrogens last, ±0.1 kcal/mol):

**Nc1ccc(-c2cc(CF)no2)cc1**

| conformer | shape | energy above the lowest (kcal/mol) |
| --- | --- | --- |
| 1 | H15-N1-C2-C3 -158°; C4-C5-C6-C7 0°; C7-C8-C9-F10 54° | 0.00 |
| 2 | H15-N1-C2-C3 -25°; C4-C5-C6-C7 1°; C7-C8-C9-F10 -162° | 3.02 |

**C#CCCP**

| conformer | shape | energy above the lowest (kcal/mol) |
| --- | --- | --- |
| 1 | C2-C3-C4-P5 -180°; C3-C4-P5-H11 -47° | 0.00 |
| 2 | C2-C3-C4-P5 66°; C3-C4-P5-H11 49° | 0.20 |
| 3 | C2-C3-C4-P5 -65°; C3-C4-P5-H11 79° | 0.75 |
| 4 | C2-C3-C4-P5 178°; C3-C4-P5-H11 75° | 0.83 |
| 5 | C2-C3-C4-P5 -63°; C3-C4-P5-H11 -75° | 1.51 |

12
C#CCCP conformer 1, 0.00 kcal/mol
C 0.76 1.80 -2.08
C 0.43 0.86 -1.40
C 0.03 -0.26 -0.54
C -0.12 0.17 0.92
P -0.62 -1.17 2.09
H 1.05 2.62 -2.69
H 0.78 -1.05 -0.62
H -0.91 -0.67 -0.91
H 0.82 0.59 1.28
H -0.86 0.96 1.00
H -1.67 -1.70 1.31
H 0.31 -2.14 1.65

12
C#CCCP conformer 2, 0.20 kcal/mol
C -2.29 0.40 0.73
C -1.26 -0.21 0.56
C -0.01 -0.93 0.32
C 0.79 -0.36 -0.86
P 1.47 1.35 -0.66
H -3.20 0.93 0.88
H -0.25 -1.98 0.13
H 0.60 -0.90 1.23
H 0.17 -0.36 -1.76
H 1.64 -1.02 -1.06
H 2.05 1.15 0.61
H 0.30 1.94 -0.13

12
C#CCCP conformer 3, 0.75 kcal/mol
C -1.61 0.64 1.77
C -0.61 0.11 1.36
C 0.60 -0.50 0.82
C 0.92 -0.03 -0.61
P -0.39 -0.57 -1.81
H -2.50 1.09 2.14
H 0.49 -1.59 0.83
H 1.44 -0.26 1.47
H 1.05 1.05 -0.62
H 1.85 -0.48 -0.93
H -1.35 0.41 -1.51
H 0.11 0.13 -2.93

12
C#CCCP conformer 4, 0.83 kcal/mol
C 0.76 -1.52 -2.35
C 0.18 -1.12 -1.38
C -0.50 -0.59 -0.19
C 0.13 0.71 0.30
P -0.81 1.36 1.76
H 1.26 -1.89 -3.21
H -0.47 -1.34 0.60
H -1.56 -0.43 -0.43
H 0.07 1.46 -0.49
H 1.18 0.55 0.53
H -0.32 0.44 2.71
H 0.11 2.37 2.14

**ONC(=S)NCc1ccccc1**

| conformer | shape | energy above the lowest (kcal/mol) |
| --- | --- | --- |
| 1 | H13-O1-N2-C3 -125°; O1-N2-C3-S4 -161°; N2-C3-N5-C6 173°; C3-N5-C6-C7 -105°; N5-C6-C7-C8 -119° | 0.00 |
| 2 | H13-O1-N2-C3 124°; O1-N2-C3-S4 161°; N2-C3-N5-C6 -178°; C3-N5-C6-C7 -105°; N5-C6-C7-C8 -120° | 0.04 |
| 3 | H13-O1-N2-C3 -125°; O1-N2-C3-S4 -159°; N2-C3-N5-C6 178°; C3-N5-C6-C7 -178°; N5-C6-C7-C8 89° | 0.28 |
| 4 | H13-O1-N2-C3 126°; O1-N2-C3-S4 160°; N2-C3-N5-C6 180°; C3-N5-C6-C7 -77°; N5-C6-C7-C8 -40° | 1.25 |
| 5 | H13-O1-N2-C3 2°; O1-N2-C3-S4 -10°; N2-C3-N5-C6 8°; C3-N5-C6-C7 -72°; N5-C6-C7-C8 -39° | 1.81 |

**C=C[C@H](OC(F)(F)F)S/C=C/CCO**

| conformer | shape | energy above the lowest (kcal/mol) |
| --- | --- | --- |
| 1 | C1-C2-C3-O4 3°; C2-C3-O4-C5 136°; C3-O4-C5-F6 58°; C2-C3-S9-C10 56°; C3-S9-C10-C11 140° | 0.00 |
| 2 | C1-C2-C3-O4 -126°; C2-C3-O4-C5 100°; C3-O4-C5-F6 64°; C2-C3-S9-C10 -178°; C3-S9-C10-C11 142° | 0.80 |
| 3 | C1-C2-C3-O4 -126°; C2-C3-O4-C5 104°; C3-O4-C5-F6 -177°; C2-C3-S9-C10 180°; C3-S9-C10-C11 124° | 1.58 |
| 4 | C1-C2-C3-O4 9°; C2-C3-O4-C5 105°; C3-O4-C5-F6 -56°; C2-C3-S9-C10 -166°; C3-S9-C10-C11 135° | 1.60 |
| 5 | C1-C2-C3-O4 -124°; C2-C3-O4-C5 107°; C3-O4-C5-F6 -58°; C2-C3-S9-C10 -175°; C3-S9-C10-C11 -121° | 2.09 |

**c1ncc(CC[C@H]2CC[C@@H]3CCCC[C@@H]3CC2)[nH]1**

| conformer | shape | energy above the lowest (kcal/mol) |
| --- | --- | --- |
| 1 | C3-C4-C5-C6 118°; C4-C5-C6-C7 -54°; C5-C6-C7-C8 175°; C9 on C10 equatorial; C16 on C15 axial | 0.00 |
| 2 | C3-C4-C5-C6 -116°; C4-C5-C6-C7 56°; C5-C6-C7-C8 58°; C9 on C10 equatorial; C16 on C15 axial | 0.72 |
| 3 | C3-C4-C5-C6 -113°; C4-C5-C6-C7 57°; C5-C6-C7-C8 69°; C9 on C10 axial; C16 on C15 equatorial | 1.09 |
| 4 | C3-C4-C5-C6 -34°; C4-C5-C6-C7 -60°; C5-C6-C7-C8 178°; C9 on C10 equatorial; C16 on C15 axial | 1.10 |
| 5 | C3-C4-C5-C6 -5°; C4-C5-C6-C7 175°; C5-C6-C7-C8 65°; C9 on C10 equatorial; C16 on C15 axial | 1.18 |

**c1ncc(CC[C@@H]2CC[C@@H]3CCCC[C@@H]3CC2)[nH]1**

| conformer | shape | energy above the lowest (kcal/mol) |
| --- | --- | --- |
| 1 | C3-C4-C5-C6 -84°; C4-C5-C6-C7 -61°; C5-C6-C7-C8 -60°; C9 on C10 axial; C16 on C15 equatorial | 0.00 |
| 2 | C3-C4-C5-C6 -113°; C4-C5-C6-C7 179°; C5-C6-C7-C8 -161°; C9 on C10 axial; C16 on C15 equatorial | 0.25 |
| 3 | C3-C4-C5-C6 106°; C4-C5-C6-C7 -61°; C5-C6-C7-C8 -149°; C9 on C10 axial; C16 on C15 equatorial | 0.33 |
| 4 | C3-C4-C5-C6 -2°; C4-C5-C6-C7 180°; C5-C6-C7-C8 72°; C9 on C10 axial; C16 on C15 equatorial | 0.96 |
| 5 | C3-C4-C5-C6 -110°; C4-C5-C6-C7 53°; C5-C6-C7-C8 54°; C9 on C10 axial; C16 on C15 equatorial | 1.14 |